Computed torsional energies (isolated molecules, the rest relaxed at each angle, atoms numbered as in the SMILES, hydrogens last, machine-learned potential, ±0.4 kJ/mol)

**O=[N+]([O-])c1ccc([C@@H]2C=CCC2)cc1**

{"o1_n2_c4_c5_angle_degrees": 0, "relative_energy_kj_per_mol": 0.0}
{"o1_n2_c4_c5_angle_degrees": 60, "relative_energy_kj_per_mol": 15.6}
{"o1_n2_c4_c5_angle_degrees": 120, "relative_energy_kj_per_mol": 15.7}
{"o1_n2_c4_c5_angle_degrees": 180, "relative_energy_kj_per_mol": 0.0}
{"o1_n2_c4_c5_angle_degrees": 240, "relative_energy_kj_per_mol": 15.5}
{"o1_n2_c4_c5_angle_degrees": 300, "relative_energy_kj_per_mol": 15.8}

**C=CCC(=C)C**

{"c2_c3_c4_c5_angle_degrees": 0, "relative_energy_kj_per_mol": 1.4}
{"c2_c3_c4_c5_angle_degrees": 60, "relative_energy_kj_per_mol": 8.5}
{"c2_c3_c4_c5_angle_degrees": 120, "relative_energy_kj_per_mol": 0.0}
{"c2_c3_c4_c5_angle_degrees": 180, "relative_energy_kj_per_mol": 14.0}
{"c2_c3_c4_c5_angle_degrees": 240, "relative_energy_kj_per_mol": 0.0}
{"c2_c3_c4_c5_angle_degrees": 300, "relative_energy_kj_per_mol": 8.5}

**CCC1C=CCC=C1**

{"c1_c2_c3_c4_angle_degrees": 0, "relative_energy_kj_per_mol": 21.3}
{"c1_c2_c3_c4_angle_degrees": 60, "relative_energy_kj_per_mol": 0.0}
{"c1_c2_c3_c4_angle_degrees": 120, "relative_energy_kj_per_mol": 14.1}
{"c1_c2_c3_c4_angle_degrees": 180, "relative_energy_kj_per_mol": 2.3}
{"c1_c2_c3_c4_angle_degrees": 240, "relative_energy_kj_per_mol": 14.1}
{"c1_c2_c3_c4_angle_degrees": 300, "relative_energy_kj_per_mol": 0.0}